A distorted molecule: calculated positions (bohr) and forces (hartree/bohr, ±0.00018); atoms in the order of the SMILES, hydrogens last

## O=C(O)c1ccc(B(O)O)cc1

Energy above the relaxed shape: 0.3335 hartree

{"atoms": ["O", "C", "O", "C", "C", "C", "C", "B", "O", "O", "C", "C", "H", "H", "H", "H", "H", "H", "H"],
 "positions": [[0.985, -6.199, -4.186], [1.268, -5.071, -2.116], [2.198, -7.064, -0.668], [1.189, -2.912, -1.253], [-0.477, -1.187, -3.066], [-1.595, 1.26, -2.059], [-0.647, 2.024, 0.635], [-1.31, 4.57, 1.68], [-0.978, 5.235, 4.303], [-2.403, 6.152, -0.347], [0.794, 0.291, 2.093], [0.907, -2.195, 1.247], [2.877, -8.289, -1.357], [-1.062, -1.262, -4.708], [-1.778, 2.463, -3.246], [-1.07, 7.346, 4.132], [-2.522, 8.007, 0.406], [1.103, 0.959, 4.035], [2.196, -3.385, 2.451]],
 "forces": [[-0.029, 0.0799, -0.0257], [0.0677, -0.3701, -0.136], [-0.0802, 0.2008, 0.1986], [-0.1384, 0.2802, 0.0192], [0.0436, 0.0791, 0.2323], [0.1332, -0.207, 0.1955], [-0.0021, -0.0564, -0.0546], [-0.0263, 0.0523, -0.0049], [-0.008, 0.0894, -0.0688], [0.0234, 0.0483, 0.0845], [-0.0664, 0.0305, -0.0129], [0.1074, -0.0199, 0.0309], [0.0808, -0.1571, -0.1188], [-0.0357, -0.0383, -0.1701], [-0.0511, 0.1534, -0.1451], [0.0029, -0.0893, 0.0193], [-0.0019, -0.0617, -0.0317], [0.0075, -0.015, -0.0084], [-0.0275, 0.0009, -0.0033]]}